Computed conformers (isolated molecules, atoms numbered as in the SMILES, hydrogens last, machine-learned potential, ±0.1 kcal/mol)

C=C[C@H](CF)S/C=C\NC(C)=O:

conformer,shape,energy above the lowest (kcal/mol)
1,C1-C2-C3-C4 -123°; C2-C3-C4-F5 60°; C2-C3-S6-C7 59°; C3-S6-C7-C8 -94°; C7-C8-N9-C10 177°,0.00
2,C1-C2-C3-C4 -135°; C2-C3-C4-F5 61°; C2-C3-S6-C7 -69°; C3-S6-C7-C8 104°; C7-C8-N9-C10 -178°,0.41
3,C1-C2-C3-C4 -131°; C2-C3-C4-F5 62°; C2-C3-S6-C7 -66°; C3-S6-C7-C8 -122°; C7-C8-N9-C10 179°,0.79
4,C1-C2-C3-C4 -123°; C2-C3-C4-F5 66°; C2-C3-S6-C7 -168°; C3-S6-C7-C8 83°; C7-C8-N9-C10 -179°,0.89
5,C1-C2-C3-C4 21°; C2-C3-C4-F5 174°; C2-C3-S6-C7 68°; C3-S6-C7-C8 -101°; C7-C8-N9-C10 178°,1.20

CP(C)[C@H](NN)Oc1nn[nH]n1:

conformer,shape,energy above the lowest (kcal/mol)
1,C1-P2-C4-N5 -71°; P2-C4-N5-N6 -66°; C4-N5-N6-H21 85°; P2-C4-O7-C8 -165°; C4-O7-C8-N9 -1°,0.00
2,C1-P2-C4-N5 -81°; P2-C4-N5-N6 -178°; C4-N5-N6-H21 -82°; P2-C4-O7-C8 -105°; C4-O7-C8-N9 -4°,0.63
3,C1-P2-C4-N5 179°; P2-C4-N5-N6 -178°; C4-N5-N6-H21 -81°; P2-C4-O7-C8 -110°; C4-O7-C8-N9 6°,0.67
4,C1-P2-C4-N5 -80°; P2-C4-N5-N6 -177°; C4-N5-N6-H21 -81°; P2-C4-O7-C8 -110°; C4-O7-C8-N9 -173°,1.32
5,C1-P2-C4-N5 -66°; P2-C4-N5-N6 173°; C4-N5-N6-H21 82°; P2-C4-O7-C8 -81°; C4-O7-C8-N9 -8°,2.49

COC(=O)C[C@H](O)[C@@H](O)OC:

conformer,shape,energy above the lowest (kcal/mol)
1,C1-O2-C3-O4 0°; O2-C3-C5-C6 -178°; C3-C5-C6-O7 -171°; C5-C6-O7-H18 179°; C5-C6-C8-O9 60°; hydrogen bond O9-H···O7 2.29 Å,0.00
2,C1-O2-C3-O4 -2°; O2-C3-C5-C6 150°; C3-C5-C6-O7 -163°; C5-C6-O7-H18 -76°; C5-C6-C8-O9 -73°; hydrogen bond O9-H···O4 1.78 Å,0.40
3,C1-O2-C3-O4 -4°; O2-C3-C5-C6 -87°; C3-C5-C6-O7 83°; C5-C6-O7-H18 -82°; C5-C6-C8-O9 -46°; hydrogen bond O7-H···O10 2.12 Å; hydrogen bond O9-H···O4 2.01 Å,0.91
4,C1-O2-C3-O4 -2°; O2-C3-C5-C6 -53°; C3-C5-C6-O7 -60°; C5-C6-O7-H18 176°; C5-C6-C8-O9 61°; hydrogen bond O9-H···O7 2.27 Å,1.23

OCC=C=C[C@H]1CO1:

conformer,shape,energy above the lowest (kcal/mol)
1,H9-O1-C2-C3 -59°; O1-C2-C3-C4 120°; C4-C5-C6-C7 153°,0.00
2,H9-O1-C2-C3 60°; O1-C2-C3-C4 -121°; C4-C5-C6-C7 153°,0.05
3,H9-O1-C2-C3 52°; O1-C2-C3-C4 -110°; C4-C5-C6-C7 -77°,1.01
4,H9-O1-C2-C3 -58°; O1-C2-C3-C4 122°; C4-C5-C6-C7 27°,1.53
5,H9-O1-C2-C3 172°; O1-C2-C3-C4 124°; C4-C5-C6-C7 82°,3.97